Calculated conformers (gas phase, atoms numbered as in the SMILES, hydrogens last, from a machine-learned potential, ±0.4 kJ/mol)

**O=CC[C@@H](C1CCCC1)[C@@H]1CC[C@@H](F)[C@H](S(=O)(=O)c2ncns2)C1**

conformer  shape                                                                                                                                                                ΔE (kJ/mol)
1          O1-C2-C3-C4 -5°; C2-C3-C4-C5 140°; C3-C4-C5-C6 178°; C3-C4-C10-C11 56°; C13-C15-S16-O17 -42°; C4 on C10 equatorial; F14 on C13 equatorial; S16 on C15 equatorial     0.0
2          O1-C2-C3-C4 117°; C2-C3-C4-C5 172°; C3-C4-C5-C6 -61°; C3-C4-C10-C11 -53°; C13-C15-S16-O17 -41°; C4 on C10 equatorial; F14 on C13 equatorial; S16 on C15 equatorial   7.1
3          O1-C2-C3-C4 118°; C2-C3-C4-C5 174°; C3-C4-C5-C6 -65°; C3-C4-C10-C11 -56°; C13-C15-S16-O17 -174°; C4 on C10 equatorial; F14 on C13 equatorial; S16 on C15 equatorial  7.9
4          O1-C2-C3-C4 14°; C2-C3-C4-C5 88°; C3-C4-C5-C6 -55°; C3-C4-C10-C11 77°; C13-C15-S16-O17 -40°; C4 on C10 equatorial; F14 on C13 equatorial; S16 on C15 equatorial      8.6
5          O1-C2-C3-C4 116°; C2-C3-C4-C5 -64°; C3-C4-C5-C6 -44°; C3-C4-C10-C11 173°; C13-C15-S16-O17 -40°; C4 on C10 equatorial; F14 on C13 equatorial; S16 on C15 equatorial   11.9

**O=CC[C@@H](C1CCCC1)[C@@H]1CC[C@H](F)[C@@H](S(=O)(=O)c2ncns2)C1**

conformer  shape                                                                                                                                                           ΔE (kJ/mol)
1          O1-C2-C3-C4 12°; C2-C3-C4-C5 91°; C3-C4-C5-C6 -179°; C3-C4-C10-C11 65°; C13-C15-S16-O17 176°; C4 on C10 equatorial; F14 on C13 axial; S16 on C15 axial          0.0
2          O1-C2-C3-C4 122°; C2-C3-C4-C5 166°; C3-C4-C5-C6 -167°; C3-C4-C10-C11 90°; C13-C15-S16-O17 -174°; C4 on C10 equatorial; F14 on C13 axial; S16 on C15 axial       13.5
3          O1-C2-C3-C4 135°; C2-C3-C4-C5 173°; C3-C4-C5-C6 -178°; C3-C4-C10-C11 -79°; C13-C15-S16-O17 168°; C4 on C10 equatorial; F14 on C13 axial; S16 on C15 axial       14.4
4          O1-C2-C3-C4 123°; C2-C3-C4-C5 166°; C3-C4-C5-C6 -71°; C3-C4-C10-C11 85°; C13-C15-S16-O17 -38°; C4 on C10 equatorial; F14 on C13 axial; S16 on C15 axial         15.3
5          O1-C2-C3-C4 -119°; C2-C3-C4-C5 -68°; C3-C4-C5-C6 -159°; C3-C4-C10-C11 165°; C13-C15-S16-O17 61°; C4 on C10 axial; F14 on C13 equatorial; S16 on C15 equatorial  16.6

**O=CC[C@@H](C1CCCC1)[C@H]1CC[C@@H](F)[C@@H](S(=O)(=O)c2ncns2)C1**

conformer  shape                                                                                                                                                            ΔE (kJ/mol)
1          O1-C2-C3-C4 106°; C2-C3-C4-C5 162°; C3-C4-C5-C6 -178°; C3-C4-C10-C11 151°; C13-C15-S16-O17 -46°; C4 on C10 equatorial; F14 on C13 axial; S16 on C15 equatorial   0.0
2          O1-C2-C3-C4 -126°; C2-C3-C4-C5 -66°; C3-C4-C5-C6 -175°; C3-C4-C10-C11 -76°; C13-C15-S16-O17 -44°; C4 on C10 equatorial; F14 on C13 axial; S16 on C15 equatorial  2.5
3          O1-C2-C3-C4 6°; C2-C3-C4-C5 95°; C3-C4-C5-C6 -53°; C3-C4-C10-C11 68°; C13-C15-S16-O17 85°; C4 on C10 equatorial; F14 on C13 axial; S16 on C15 equatorial         4.3
4          O1-C2-C3-C4 131°; C2-C3-C4-C5 141°; C3-C4-C5-C6 -58°; C3-C4-C10-C11 58°; C13-C15-S16-O17 -165°; C4 on C10 equatorial; F14 on C13 axial; S16 on C15 equatorial    8.2
5          O1-C2-C3-C4 132°; C2-C3-C4-C5 141°; C3-C4-C5-C6 79°; C3-C4-C10-C11 58°; C13-C15-S16-O17 -45°; C4 on C10 equatorial; F14 on C13 axial; S16 on C15 equatorial      10.3

**CC(=O)[C@@H]1CCC[C@@](Cl)(S(N)(=O)=O)[C@@H]1C#N**

conformer  shape                                                                                                                                      ΔE (kJ/mol)
1          C1-C2-C4-C5 -40°; C7-C8-S10-N11 -173°; C8-S10-N11-H27 -136°; C2 on C4 equatorial; Cl9 on C8 equatorial; S10 on C8 axial; C15 on C14 axial  0.0
2          C1-C2-C4-C5 -47°; C7-C8-S10-N11 -64°; C8-S10-N11-H27 134°; C2 on C4 equatorial; Cl9 on C8 equatorial; S10 on C8 axial; C15 on C14 axial    0.8
3          C1-C2-C4-C5 171°; C7-C8-S10-N11 -69°; C8-S10-N11-H27 75°; C2 on C4 equatorial; Cl9 on C8 equatorial; S10 on C8 axial; C15 on C14 axial     2.0
4          C1-C2-C4-C5 171°; C7-C8-S10-N11 -172°; C8-S10-N11-H27 92°; C2 on C4 equatorial; Cl9 on C8 equatorial; S10 on C8 axial; C15 on C14 axial    3.9

**CC(=O)[C@@H]1CCC[C@](Cl)(S(N)(=O)=O)[C@@H]1C#N**

conformer  shape                                                                                                                                      ΔE (kJ/mol)
1          C1-C2-C4-C5 -45°; C7-C8-S10-N11 -48°; C8-S10-N11-H27 130°; C2 on C4 equatorial; Cl9 on C8 axial; S10 on C8 equatorial; C15 on C14 axial    0.0
2          C1-C2-C4-C5 173°; C7-C8-S10-N11 -49°; C8-S10-N11-H27 -99°; C2 on C4 equatorial; Cl9 on C8 axial; S10 on C8 equatorial; C15 on C14 axial    0.2
3          C1-C2-C4-C5 -37°; C7-C8-S10-N11 -176°; C8-S10-N11-H27 -108°; C2 on C4 equatorial; Cl9 on C8 axial; S10 on C8 equatorial; C15 on C14 axial  3.9
4          C1-C2-C4-C5 14°; C7-C8-S10-N11 -49°; C8-S10-N11-H27 126°; C2 on C4 equatorial; Cl9 on C8 axial; S10 on C8 equatorial; C15 on C14 axial     4.3
5          C1-C2-C4-C5 -41°; C7-C8-S10-N11 67°; C8-S10-N11-H27 -129°; C2 on C4 equatorial; Cl9 on C8 axial; S10 on C8 equatorial; C15 on C14 axial    5.5

**CP(C)C1(OC(=O)N2[C@@H](C#N)CC[C@@H]3N[C@@H]32)CCC1**

conformer  shape                                                                 ΔE (kJ/mol)
1          C1-P2-C4-O5 -52°; P2-C4-O5-C6 180°; C4-O5-C6-O7 -3°; O5-C6-N8-C9 0°   0.0
2          C1-P2-C4-O5 71°; P2-C4-O5-C6 176°; C4-O5-C6-O7 -1°; O5-C6-N8-C9 175°  5.7
3          C1-P2-C4-O5 51°; P2-C4-O5-C6 179°; C4-O5-C6-O7 -1°; O5-C6-N8-C9 176°  6.3
4          C1-P2-C4-O5 51°; P2-C4-O5-C6 90°; C4-O5-C6-O7 1°; O5-C6-N8-C9 8°      10.1
5          C1-P2-C4-O5 75°; P2-C4-O5-C6 69°; C4-O5-C6-O7 10°; O5-C6-N8-C9 173°   10.3